# Deprotonation enthalpy by substituent, calculated (isolated molecules, 298.15 K, ±1.8 kJ/mol)

substituent: molecule; product; deprotonation enthalpy (kJ/mol)
acetyl: CNCC(C)=O; CN[CH-]C(C)=O; 1524.6
formyl: CNCC=O; CN[CH-]C=O; 1514.1
methylsulfonyl: CNCS(C)(=O)=O; CN[CH-]S(C)(=O)=O; 1547.1
cyano: CNCC#N; CN[CH-]C#N; 1567.6
carboxy: CNCC(=O)O; CN[CH-]C(=O)O; 1539.7
nitro: CNC[N+](=O)[O-]; CN[CH-][N+](=O)[O-]; 1494.7
carbamoyl: CNCC(N)=O; CN[CH-]C(N)=O; 1571.9
methoxycarbonyl: CNCC(=O)OC; CN[CH-]C(=O)OC; 1553.4